Computed enthalpies of isomers (gas phase, 298.15 K)

C8H14N2O2S (±0.2 kcal/mol):

| isomer | ΔH relative to the lowest isomer listed (kcal/mol) |
| --- | --- |
| CC(=O)N[C@H]1C[C@@H](C(N)=O)CCS1 | 0.0 |
| CC(=O)N[C@H]1C[C@H](C(N)=O)CCS1 | 0.3 |

C11H11NO2 (±0.6 kcal/mol):

| isomer | ΔH relative to the lowest isomer listed (kcal/mol) |
| --- | --- |
| O=C1C[C@H](Cc2ccccc2)C(=O)N1 | 0.0 |
| COc1cc2cccc(C(C)=O)c2[nH]1 | 25.2 |
| OCc1ccc2ccc(CO)nc2c1 | 26.3 |
| O=C(O)/C(=C/c1ccncc1)C1CC1 | 48.1 |
| COc1ccc(-c2cc(C)on2)cc1 | 62.4 |

C9H16N4O3S (±0.3 kcal/mol):

| isomer | ΔH relative to the lowest isomer listed (kcal/mol) |
| --- | --- |
| NC(=O)N1C[C@]1(S)C(=O)N(CCO)[C@H]1CCN1 | 0.0 |
| NC(=O)N1C[C@]1(S)C(=O)N(CCO)[C@@H]1CCN1 | 0.6 |

C11H17BrCl2 (±0.2 kcal/mol):

| isomer | ΔH relative to the lowest isomer listed (kcal/mol) |
| --- | --- |
| CC(C)(C)[C@H]1C[C@](Br)(/C=C/Cl)C[C@@H]1Cl | 0.0 |
| CC(C)(C)[C@H]1C[C@@](Br)(/C=C/Cl)C[C@@H]1Cl | 0.2 |
| CC(C)(C)[C@H]1C[C@@](Br)(/C=C/Cl)C[C@H]1Cl | 2.1 |
| CC(C)(C)[C@H]1C[C@](Br)(/C=C/Cl)C[C@H]1Cl | 3.4 |

C8H6N2S (±0.2 kcal/mol):

| isomer | ΔH relative to the lowest isomer listed (kcal/mol) |
| --- | --- |
| N#C/C=C/C=N/c1cccs1 | 0.0 |
| N#C/C=C\C=N\c1cccs1 | 1.4 |
| N#C/C=C/C=N\c1cccs1 | 5.3 |
| N#C/C=C\C=N/c1cccs1 | 5.6 |

C9H8FN3 (±0.6 kcal/mol):

| isomer | ΔH relative to the lowest isomer listed (kcal/mol) |
| --- | --- |
| Nc1cc(-c2ccc(F)cc2)[nH]n1 | 0.0 |
| Nc1cc(-c2ccc(F)cc2)n[nH]1 | 1.4 |
| Nc1ccc(-c2cc(F)[nH]n2)cc1 | 4.5 |
| N#C[C@H]1CCc2nncc(F)c2C1 | 18.6 |